Reaction enthalpies from bond strengths, calculated (gas phase, 298.15 K, bond dissociation enthalpies in kcal/mol, machine-learned potential, ±0.5 kcal/mol)

CC(=O)NCC=CCBr + Cl → CC(=O)Cl + NCC=CCBr; broken C-N in CC(=O)NCC=CCBr 96.6, Cl-H in Cl 103.0; formed C-Cl in CC(=O)Cl 84.2, N-H in NCC=CCBr 100.3; ΔH 199.6 - 184.5 = 15.1 kcal/mol